Relaxed molecules: calculated positions (Å); atoms in the order of the SMILES, hydrogens last

Positions:
C1 1.799 -2.871 0.207
S2 0.979 -1.989 1.545
C3 -0.738 -2.138 0.981
C4 -0.822 -1.227 -0.203
O5 -0.730 -1.598 -1.353
C6 -0.962 0.271 0.110
O7 -1.496 0.618 1.138
C8 -0.448 1.216 -0.938
C9 -0.701 2.651 -0.592
C10 0.263 3.417 0.187
O11 0.160 3.593 -1.231
H12 2.867 -2.800 0.400
H13 1.502 -3.917 0.201
H14 1.576 -2.419 -0.758
H15 -1.362 -1.784 1.797
H16 -0.972 -3.164 0.711
H17 -0.895 0.946 -1.898
H18 0.626 1.043 -1.053
H19 -1.741 2.956 -0.552
H20 -0.075 4.259 0.776
H21 1.171 2.933 0.523

Bonds of each atom but hydrogen, with their lengths:
C1: S2 1.800, H12 1.088, H13 1.087, H14 1.089
S2: C1 1.800, C3 1.813
C3: S2 1.813, C4 1.496, H15 1.087, H16 1.086
C4: C3 1.496, O5 1.212, C6 1.537
O5: C4 1.212
C6: C4 1.537, O7 1.209, C8 1.502
O7: C6 1.209
C8: C6 1.502, C9 1.498, H17 1.093, H18 1.094
C9: C8 1.498, C10 1.457, O11 1.427, H19 1.085
C10: C9 1.457, O11 1.433, H20 1.082, H21 1.082
O11: C9 1.427, C10 1.433

Double bonds: C4=O5, C6=O7

SMILES: CSCC(=O)C(=O)C[C@H]1CO1

---

Positions:
N1 1.860 -2.416 1.622
C2 1.548 -1.327 1.390
C3 1.135 0.040 1.087
C4 1.506 0.506 -0.355
C5 0.203 1.095 -0.928
C6 -0.612 0.031 -1.667
C7 -0.805 -1.217 -0.804
C8 -1.221 -0.875 0.628
C9 -0.393 0.273 1.208
C10 -0.555 1.515 0.333
H11 1.634 0.686 1.810
H12 1.886 -0.316 -0.959
H13 2.287 1.262 -0.301
H14 0.407 1.936 -1.590
H15 -1.583 0.459 -1.930
H16 -0.118 -0.240 -2.602
H17 0.127 -1.785 -0.777
H18 -1.545 -1.878 -1.257
H19 -2.270 -0.569 0.649
H20 -1.131 -1.762 1.257
H21 -0.673 0.444 2.248
H22 -0.085 2.383 0.801
H23 -1.601 1.756 0.138

Bonds of each atom but hydrogen, with their lengths:
N1: C2 1.156
C2: N1 1.156, C3 1.460
C3: C2 1.460, C4 1.560, C9 1.550, H11 1.090
C4: C3 1.560, C5 1.540, H12 1.089, H13 1.088
C5: C4 1.540, C6 1.531, C10 1.530, H14 1.090
C6: C5 1.531, C7 1.530, H15 1.093, H16 1.092
C7: C6 1.530, C8 1.530, H17 1.092, H18 1.091
C8: C7 1.530, C9 1.530, H19 1.093, H20 1.091
C9: C3 1.550, C8 1.530, C10 1.528, H21 1.091
C10: C5 1.530, C9 1.528, H22 1.092, H23 1.091

Triple bond: N1#C2

SMILES: N#C[C@H]1C[C@H]2CCC[C@@H]1C2